Calculated effects of one substituent (isolated molecules, 298.15 K, ±0.6 kcal/mol)

Bond dissociation enthalpy

substituent,molecule,product,bond dissociation enthalpy (kcal/mol)
4-methylphenyl,C=CC(OC(=O)CSC)c1ccc(C)cc1,[CH]=C + CSCC(=O)O[CH]c1ccc(C)cc1,88.7
allyl,C=CCC(C=C)OC(=O)CSC,C=CC[CH]OC(=O)CSC + [CH]=C,100.2
methylthio,C=CC(OC(=O)CSC)SC,[CH]=C + CS[CH]OC(=O)CSC,97.1
carbamoyl,C=CC(OC(=O)CSC)C(N)=O,[CH]=C + CSCC(=O)O[CH]C(N)=O,95.8
ethyl,C=CC(CC)OC(=O)CSC,[CH]=C + CC[CH]OC(=O)CSC,99.7

substituent,molecule,product,bond dissociation enthalpy (kcal/mol)
mercapto,O=C(NCCO)c1cccc(S)c1,O=C(NCCO)c1c[c]cc(S)c1 + [H],112.9
formyl,O=Cc1cccc(C(=O)NCCO)c1,O=Cc1c[c]cc(C(=O)NCCO)c1 + [H],113.4
cyclopropyl,O=C(NCCO)c1cccc(C2CC2)c1,O=C(NCCO)c1c[c]cc(C2CC2)c1 + [H],112.8
aminomethyl,NCc1cccc(C(=O)NCCO)c1,NCc1c[c]cc(C(=O)NCCO)c1 + [H],112.8
H,O=C(NCCO)c1ccccc1,O=C(NCCO)c1c[c]ccc1 + [H],113.0

Proton affinity

substituent,molecule,product,proton affinity (kcal/mol)
cyanomethyl,N#CCC(=O)Cc1ccccc1,N#CCC(=[OH+])Cc1ccccc1,191.1
chloro,O=C(Cl)Cc1ccccc1,[OH+]=C(Cl)Cc1ccccc1,186.7
2-oxopropyl,CC(=O)CC(=O)Cc1ccccc1,CC(=O)CC(=[OH+])Cc1ccccc1,211.0
dimethylamino,CN(C)C(=O)Cc1ccccc1,CN(C)C(=[OH+])Cc1ccccc1,224.5
phenoxy,O=C(Cc1ccccc1)Oc1ccccc1,[OH+]=C(Cc1ccccc1)Oc1ccccc1,205.7